**Bond strengths, computed (gas phase, 298.15 K, some bonds left out, machine-learned potential, ±0.5 kcal/mol)**

COC(C)(OC)OC:

| bond | radicals formed | bond dissociation enthalpy (kcal/mol) |
| --- | --- | --- |
| C-O | [CH3] (methyl radical) + COC(C)([O])OC | 86.9 |
| C-O | C[O] (methoxy radical) + CO[C](C)OC | 91.4 |
| C-C | CO[C](OC)OC + [CH3] (methyl radical) | 88.3 |
| C-H | [CH2]OC(C)(OC)OC + [H] (hydrogen atom) | 96.6 |
| C-H | [CH2]C(OC)(OC)OC + [H] (hydrogen atom) | 103.2 |

C=CCC(=O)C=CCc1ccccc1:

| bond | radicals formed | bond dissociation enthalpy (kcal/mol) |
| --- | --- | --- |
| C-C | [CH]=C (vinyl radical) + [CH2]C(=O)C=CCc1ccccc1 | 93.9 |
| C-C | [CH2]C=C (allyl radical) + O=[C]C=CCc1ccccc1 | 68.2 |
| C-C | C=CC[C]=O + [CH]=CCc1ccccc1 | 97.2 |
| C-C | [CH]=CC(=O)CC=C + [CH2]c1ccccc1 (benzyl radical) | 89.5 |
| C-C | [CH2]C=CC(=O)CC=C + [c]1ccccc1 (phenyl radical) | 85.7 |
| C-H | [CH]=CCC(=O)C=CCc1ccccc1 + [H] (hydrogen atom) | 111.0 |
| C-H | C=[C]CC(=O)C=CCc1ccccc1 + [H] (hydrogen atom) | 108.2 |
| C-H | C=C[CH]C(=O)C=CCc1ccccc1 + [H] (hydrogen atom) | 80.0 |
| C-H | C=CCC(=O)[C]=CCc1ccccc1 + [H] (hydrogen atom) | 109.5 |
| C-H | C=CCC(=O)C=[C]Cc1ccccc1 + [H] (hydrogen atom) | 107.6 |
| C-H | C=CCC(=O)C=C[CH]c1ccccc1 + [H] (hydrogen atom) | 79.4 |
| C-H | C=CCC(=O)C=CCc1[c]cccc1 + [H] (hydrogen atom) | 112.7 |
| C-H | C=CCC(=O)C=CCc1c[c]ccc1 + [H] (hydrogen atom) | 112.6 |
| C-H | C=CCC(=O)C=CCc1cc[c]cc1 + [H] (hydrogen atom) | 112.9 |

CS(=O)C1=CC2CCC1C2:

| bond | radicals formed | bond dissociation enthalpy (kcal/mol) |
| --- | --- | --- |
| C-S | [CH3] (methyl radical) + O=[S]C1=CC2CCC1C2 | 50.5 |
| C-S | C[S]=O + [C]1=CC2CCC1C2 | 68.9 |
| C-H | [CH2]S(=O)C1=CC2CCC1C2 + [H] (hydrogen atom) | 101.9 |
| C-H | CS(=O)C1=[C]C2CCC1C2 + [H] (hydrogen atom) | 115.1 |
| C-H | CS(=O)C1=C[C]2CCC1C2 + [H] (hydrogen atom) | 108.6 |
| C-H | CS(=O)C1=CC2[CH]CC1C2 + [H] (hydrogen atom) | 99.5 |
| C-H | CS(=O)C1=CC2C[CH]C1C2 + [H] (hydrogen atom) | 99.5 |
| C-H | CS(=O)C1=CC2CC[C]1C2 + [H] (hydrogen atom) | 108.2 |
| C-H | CS(=O)C1=CC2[CH]C1CC2 + [H] (hydrogen atom) | 104.9 |

O=Cc1ccc2cc(C3CC3)oc2c1:

| bond | radicals formed | bond dissociation enthalpy (kcal/mol) |
| --- | --- | --- |
| C-C | [CH]=O (formyl radical) + [c]1ccc2cc(C3CC3)oc2c1 | 101.4 |
| C-C | O=Cc1ccc2c[c]oc2c1 + [CH]1CC1 | 123.3 |
| C-H | O=[C]c1ccc2cc(C3CC3)oc2c1 + [H] (hydrogen atom) | 90.9 |
| C-H | O=Cc1[c]cc2cc(C3CC3)oc2c1 + [H] (hydrogen atom) | 113.8 |
| C-H | O=Cc1c[c]c2cc(C3CC3)oc2c1 + [H] (hydrogen atom) | 113.7 |
| C-H | O=Cc1ccc2[c]c(C3CC3)oc2c1 + [H] (hydrogen atom) | 120.6 |
| C-H | O=Cc1ccc2cc([C]3CC3)oc2c1 + [H] (hydrogen atom) | 96.2 |
| C-H | O=Cc1ccc2cc(C3[CH]C3)oc2c1 + [H] (hydrogen atom) | 109.0 |
| C-H | O=Cc1[c]c2oc(C3CC3)cc2cc1 + [H] (hydrogen atom) | 117.2 |

CC(C)c1ccc2c(N(C)C)c(Cl)ccc2c1:

| bond | radicals formed | bond dissociation enthalpy (kcal/mol) |
| --- | --- | --- |
| C-C | [CH3] (methyl radical) + C[CH]c1ccc2c(N(C)C)c(Cl)ccc2c1 | 75.7 |
| C-C | C[CH]C (isopropyl radical) + CN(C)c1c(Cl)ccc2c[c]ccc12 | 101.4 |
| C-N | CC(C)c1ccc2[c]c(Cl)ccc2c1 + C[N]C | 92.3 |
| C-N | C[N]c1c(Cl)ccc2cc(C(C)C)ccc12 + [CH3] (methyl radical) | 68.1 |
| C-Cl | CC(C)c1ccc2c(N(C)C)[c]ccc2c1 + [Cl] (chlorine atom) | 93.5 |
| C-H | [CH2]C(C)c1ccc2c(N(C)C)c(Cl)ccc2c1 + [H] (hydrogen atom) | 101.6 |
| C-H | C[C](C)c1ccc2c(N(C)C)c(Cl)ccc2c1 + [H] (hydrogen atom) | 86.2 |
| C-H | CC(C)c1[c]cc2c(N(C)C)c(Cl)ccc2c1 + [H] (hydrogen atom) | 111.7 |
| C-H | CC(C)c1c[c]c2c(N(C)C)c(Cl)ccc2c1 + [H] (hydrogen atom) | 112.1 |
| C-H | [CH2]N(C)c1c(Cl)ccc2cc(C(C)C)ccc12 + [H] (hydrogen atom) | 91.6 |
| C-H | CC(C)c1ccc2c(N(C)C)c(Cl)[c]cc2c1 + [H] (hydrogen atom) | 113.7 |
| C-H | CC(C)c1ccc2c(N(C)C)c(Cl)c[c]c2c1 + [H] (hydrogen atom) | 113.4 |
| C-H | CC(C)c1[c]c2ccc(Cl)c(N(C)C)c2cc1 + [H] (hydrogen atom) | 112.8 |

CCC=NCN(C)C:

| bond | radicals formed | bond dissociation enthalpy (kcal/mol) |
| --- | --- | --- |
| C-C | [CH3] (methyl radical) + [CH2]C=NCN(C)C | 79.1 |
| C-C | [CH2]C (ethyl radical) + [CH]=NCN(C)C | 89.5 |
| C-N | CCC=[N] + [CH2]N(C)C | 68.8 |
| C-N | [CH2]N=CCC + C[N]C | 70.4 |
| C-N | CCC=NC[N]C + [CH3] (methyl radical) | 80.8 |
| C-H | [CH2]CC=NCN(C)C + [H] (hydrogen atom) | 101.8 |
| C-H | C[CH]C=NCN(C)C + [H] (hydrogen atom) | 87.2 |
| C-H | CC[C]=NCN(C)C + [H] (hydrogen atom) | 96.2 |
| C-H | CCC=N[CH]N(C)C + [H] (hydrogen atom) | 78.5 |
| C-H | [CH2]N(C)CN=CCC + [H] (hydrogen atom) | 93.4 |

FC1CN(F)CCO1:

| bond | radicals formed | bond dissociation enthalpy (kcal/mol) |
| --- | --- | --- |
| C-F | [F] (fluorine atom) + FN1C[CH]OCC1 | 115.3 |
| F-N | FC1C[N]CCO1 + [F] (fluorine atom) | 69.2 |
| C-H | F[C]1CN(F)CCO1 + [H] (hydrogen atom) | 98.3 |
| C-H | FC1CN(F)C[CH]O1 + [H] (hydrogen atom) | 98.7 |

CCc1cc(Br)cc(NC(C)=O)c1:

| bond | radicals formed | bond dissociation enthalpy (kcal/mol) |
| --- | --- | --- |
| C-C | [CH3] (methyl radical) + [CH2]c1cc(Br)cc(NC(C)=O)c1 | 78.1 |
| C-C | [CH2]C (ethyl radical) + CC(=O)Nc1c[c]cc(Br)c1 | 102.7 |
| C-Br | CCc1c[c]cc(NC(C)=O)c1 + [Br] (bromine atom) | 82.3 |
| C-N | CCc1c[c]cc(Br)c1 + CC([NH])=O | 109.7 |
| C-N | CCc1cc([NH])cc(Br)c1 + C[C]=O (acetyl radical) | 83.4 |
| C-C | CCc1cc(Br)cc(N[C]=O)c1 + [CH3] (methyl radical) | 88.1 |
| C-H | [CH2]Cc1cc(Br)cc(NC(C)=O)c1 + [H] (hydrogen atom) | 102.0 |
| C-H | C[CH]c1cc(Br)cc(NC(C)=O)c1 + [H] (hydrogen atom) | 87.7 |
| C-H | CCc1[c]c(Br)cc(NC(C)=O)c1 + [H] (hydrogen atom) | 114.6 |
| C-H | CCc1cc(Br)[c]c(NC(C)=O)c1 + [H] (hydrogen atom) | 114.5 |
| N-H | CCc1cc(Br)cc([N]C(C)=O)c1 + [H] (hydrogen atom) | 96.8 |
| C-H | [CH2]C(=O)Nc1cc(Br)cc(CC)c1 + [H] (hydrogen atom) | 97.9 |
| C-H | CCc1[c]c(NC(C)=O)cc(Br)c1 + [H] (hydrogen atom) | 113.6 |